Computed conformers (gas phase, atoms numbered as in the SMILES, hydrogens last, ±0.1 kcal/mol)

C=CCOC(=O)c1cccc([N+](=O)[O-])c1

conformer  shape                                                                                         ΔE (kcal/mol)
1          C1-C2-C3-O4 116°; C2-C3-O4-C5 80°; C3-O4-C5-O6 0°; O4-C5-C7-C8 -178°; C10-C11-N12-O13 2°      0.00
2          C1-C2-C3-O4 -123°; C2-C3-O4-C5 -178°; C3-O4-C5-O6 0°; O4-C5-C7-C8 179°; C10-C11-N12-O13 179°  0.09
3          C1-C2-C3-O4 -116°; C2-C3-O4-C5 85°; C3-O4-C5-O6 3°; O4-C5-C7-C8 -179°; C10-C11-N12-O13 0°     0.22
4          C1-C2-C3-O4 -123°; C2-C3-O4-C5 -178°; C3-O4-C5-O6 0°; O4-C5-C7-C8 1°; C10-C11-N12-O13 -179°   0.44
5          C1-C2-C3-O4 0°; C2-C3-O4-C5 179°; C3-O4-C5-O6 0°; O4-C5-C7-C8 0°; C10-C11-N12-O13 0°          0.67

CN(C)[C@@H]1CCC[C@@](O)(CN)N1C[C@H]1CCSC1

conformer  shape                                                                                                                                                                                                             ΔE (kcal/mol)
1          C1-N2-C4-C5 -170°; C7-C8-O9-H32 -86°; C7-C8-C10-N11 -67°; C8-C10-N11-H35 -176°; C8-N12-C13-C14 -142°; N2 on C4 axial; O9 on C8 axial; C10 on C8 equatorial; C13 on N12 axial; hydrogen bond O9-H···N2 1.83 Å      0.00
2          C1-N2-C4-C5 -169°; C7-C8-O9-H32 -74°; C7-C8-C10-N11 66°; C8-C10-N11-H35 31°; C8-N12-C13-C14 174°; N2 on C4 axial; O9 on C8 axial; C10 on C8 equatorial; C13 on N12 equatorial; hydrogen bond O9-H···N2 1.94 Å     1.37
3          C1-N2-C4-C5 -162°; C7-C8-O9-H32 -161°; C7-C8-C10-N11 -58°; C8-C10-N11-H35 -176°; C8-N12-C13-C14 129°; N2 on C4 equatorial; O9 on C8 equatorial; C10 on C8 axial; C13 on N12 axial                                 1.62
4          C1-N2-C4-C5 -172°; C7-C8-O9-H32 -74°; C7-C8-C10-N11 -57°; C8-C10-N11-H35 -50°; C8-N12-C13-C14 170°; N2 on C4 axial; O9 on C8 axial; C10 on C8 equatorial; C13 on N12 equatorial; hydrogen bond O9-H···N2 1.92 Å   1.78
5          C1-N2-C4-C5 -172°; C7-C8-O9-H32 -74°; C7-C8-C10-N11 -54°; C8-C10-N11-H35 -176°; C8-N12-C13-C14 171°; N2 on C4 axial; O9 on C8 axial; C10 on C8 equatorial; C13 on N12 equatorial; hydrogen bond O9-H···N2 1.92 Å  2.05

CN(C)[C@@H]1CCC[C@](O)(CN)N1C[C@H]1CCSC1

conformer  shape                                                                                                                                                                                                            ΔE (kcal/mol)
1          C1-N2-C4-C5 -51°; C7-C8-O9-H32 -159°; C7-C8-C10-N11 172°; C8-C10-N11-H35 83°; C8-N12-C13-C14 -134°; hydrogen bond O9-H···N11 2.07 Å                                                                              0.00
2          C1-N2-C4-C5 -33°; C7-C8-O9-H32 175°; C7-C8-C10-N11 174°; C8-C10-N11-H35 -77°; C8-N12-C13-C14 96°; N2 on C4 equatorial; O9 on C8 axial; C10 on C8 equatorial; C13 on N12 axial                                    0.76
3          C1-N2-C4-C5 -32°; C7-C8-O9-H32 168°; C7-C8-C10-N11 61°; C8-C10-N11-H35 -73°; C8-N12-C13-C14 98°; N2 on C4 equatorial; O9 on C8 axial; C10 on C8 equatorial; C13 on N12 axial                                     1.99
4          C1-N2-C4-C5 -41°; C7-C8-O9-H32 168°; C7-C8-C10-N11 58°; C8-C10-N11-H35 61°; C8-N12-C13-C14 133°; N2 on C4 equatorial; O9 on C8 axial; C10 on C8 equatorial; C13 on N12 axial                                     2.12
5          C1-N2-C4-C5 -45°; C7-C8-O9-H32 -162°; C7-C8-C10-N11 169°; C8-C10-N11-H35 72°; C8-N12-C13-C14 -72°; N2 on C4 equatorial; O9 on C8 axial; C10 on C8 equatorial; C13 on N12 axial; hydrogen bond O9-H···N11 2.14 Å  3.77

OCc1cccc(F)n1

conformer  shape                                                              ΔE (kcal/mol)
1          H10-O1-C2-C3 0°; O1-C2-C3-C4 180°; hydrogen bond O1-H···N9 2.00 Å  0.00
2          H10-O1-C2-C3 -180°; O1-C2-C3-C4 0°                                 1.16

C=C[C@@H](CF)S/C=C/C#CC

conformer  shape                                                                   ΔE (kcal/mol)
1          C1-C2-C3-C4 -6°; C2-C3-C4-F5 -63°; C2-C3-S6-C7 -60°; C3-S6-C7-C8 -147°  0.00
2          C1-C2-C3-C4 -8°; C2-C3-C4-F5 -62°; C2-C3-S6-C7 -60°; C3-S6-C7-C8 -148°  0.00
3          C1-C2-C3-C4 128°; C2-C3-C4-F5 -62°; C2-C3-S6-C7 64°; C3-S6-C7-C8 148°   0.56
4          C1-C2-C3-C4 125°; C2-C3-C4-F5 -66°; C2-C3-S6-C7 171°; C3-S6-C7-C8 147°  0.68
5          C1-C2-C3-C4 -1°; C2-C3-C4-F5 -66°; C2-C3-S6-C7 160°; C3-S6-C7-C8 145°   0.69

C=C[C@@H](CF)S/C=C\C#CC

conformer  shape                                                                   ΔE (kcal/mol)
1          C1-C2-C3-C4 -5°; C2-C3-C4-F5 -62°; C2-C3-S6-C7 -58°; C3-S6-C7-C8 -167°  0.00
2          C1-C2-C3-C4 124°; C2-C3-C4-F5 -63°; C2-C3-S6-C7 62°; C3-S6-C7-C8 173°   0.39
3          C1-C2-C3-C4 -3°; C2-C3-C4-F5 -66°; C2-C3-S6-C7 158°; C3-S6-C7-C8 170°   0.68
4          C1-C2-C3-C4 121°; C2-C3-C4-F5 -66°; C2-C3-S6-C7 167°; C3-S6-C7-C8 167°  0.72
5          C1-C2-C3-C4 -9°; C2-C3-C4-F5 66°; C2-C3-S6-C7 -56°; C3-S6-C7-C8 179°    0.97